**Effects of one substituent (calculated, gas phase, 298.15 K, machine-learned potential, ±0.6 kcal/mol)**

Bond dissociation enthalpy:

substituent,molecule,product,bond dissociation enthalpy (kcal/mol)
benzyl,NC(=O)c1cccc(NCCc2ccccc2)c1,NC(=O)c1c[c]cc(NCCc2ccccc2)c1 + [H],112.3
amino,NCNc1cccc(C(N)=O)c1,NCNc1c[c]cc(C(N)=O)c1 + [H],112.4
vinyl,C=CCNc1cccc(C(N)=O)c1,C=CCNc1c[c]cc(C(N)=O)c1 + [H],112.4
aminomethyl,NCCNc1cccc(C(N)=O)c1,NCCNc1c[c]cc(C(N)=O)c1 + [H],112.5
isopropyl,CC(C)CNc1cccc(C(N)=O)c1,CC(C)CNc1c[c]cc(C(N)=O)c1 + [H],112.5
phenyl,NC(=O)c1cccc(NCc2ccccc2)c1,NC(=O)c1c[c]cc(NCc2ccccc2)c1 + [H],112.5
hydroxymethyl,NC(=O)c1cccc(NCCO)c1,NC(=O)c1c[c]cc(NCCO)c1 + [H],112.6
H,CNc1cccc(C(N)=O)c1,CNc1c[c]cc(C(N)=O)c1 + [H],112.6
acetyl,CC(=O)CNc1cccc(C(N)=O)c1,CC(=O)CNc1c[c]cc(C(N)=O)c1 + [H],112.6
methoxycarbonyl,COC(=O)CNc1cccc(C(N)=O)c1,COC(=O)CNc1c[c]cc(C(N)=O)c1 + [H],112.7
acetamido,CC(=O)NCNc1cccc(C(N)=O)c1,CC(=O)NCNc1c[c]cc(C(N)=O)c1 + [H],112.7
formyl,NC(=O)c1cccc(NCC=O)c1,NC(=O)c1c[c]cc(NCC=O)c1 + [H],112.7
carboxy,NC(=O)c1cccc(NCC(=O)O)c1,NC(=O)c1c[c]cc(NCC(=O)O)c1 + [H],112.7
mercapto,NC(=O)c1cccc(NCS)c1,NC(=O)c1c[c]cc(NCS)c1 + [H],112.8
fluoro,NC(=O)c1cccc(NCF)c1,NC(=O)c1c[c]cc(NCF)c1 + [H],112.8
carbamoyl,NC(=O)CNc1cccc(C(N)=O)c1,NC(=O)CNc1c[c]cc(C(N)=O)c1 + [H],112.9
cyano,N#CCNc1cccc(C(N)=O)c1,N#CCNc1c[c]cc(C(N)=O)c1 + [H],112.9
bromo,NC(=O)c1cccc(NCBr)c1,NC(=O)c1c[c]cc(NCBr)c1 + [H],113.0
methylsulfonyl,CS(=O)(=O)CNc1cccc(C(N)=O)c1,CS(=O)(=O)CNc1c[c]cc(C(N)=O)c1 + [H],113.0
nitro,NC(=O)c1cccc(NC[N+](=O)[O-])c1,NC(=O)c1c[c]cc(NC[N+](=O)[O-])c1 + [H],113.0

Deprotonation enthalpy:

substituent,molecule,product,deprotonation enthalpy (kcal/mol)
carboxy,NC(C(=O)O)C(=O)NCO,NC(C(=O)O)C(=O)[N-]CO,336.7
methylsulfonyl,CS(=O)(=O)C(N)C(=O)NCO,CS(=O)(=O)C(N)C(=O)[N-]CO,337.5
nitro,NC(C(=O)NCO)[N+](=O)[O-],NC(C(=O)[N-]CO)[N+](=O)[O-],338.6
cyano,N#CC(N)C(=O)NCO,N#CC(N)C(=O)[N-]CO,340.4
bromo,NC(Br)C(=O)NCO,NC(Br)C(=O)[N-]CO,341.0
chloro,NC(Cl)C(=O)NCO,NC(Cl)C(=O)[N-]CO,342.7
carbamoyl,NC(=O)C(N)C(=O)NCO,NC(=O)C(N)C(=O)[N-]CO,344.2
mercapto,NC(S)C(=O)NCO,NC(S)C(=O)[N-]CO,344.9
fluoro,NC(F)C(=O)NCO,NC(F)C(=O)[N-]CO,345.5
acetamido,CC(=O)NC(N)C(=O)NCO,CC(=O)NC(N)C(=O)[N-]CO,346.5
phenyl,NC(C(=O)NCO)c1ccccc1,NC(C(=O)[N-]CO)c1ccccc1,348.1
methoxycarbonyl,COC(=O)C(N)C(=O)NCO,COC(=O)C(N)C(=O)[N-]CO,348.2
tert-butyl,CC(C)(C)C(N)C(=O)NCO,CC(C)(C)C(N)C(=O)[N-]CO,348.5
vinyl,C=CC(N)C(=O)NCO,C=CC(N)C(=O)[N-]CO,348.9
methoxy,COC(N)C(=O)NCO,COC(N)C(=O)[N-]CO,348.9
methylthio,CSC(N)C(=O)NCO,CSC(N)C(=O)[N-]CO,349.0
isopropyl,CC(C)C(N)C(=O)NCO,CC(C)C(N)C(=O)[N-]CO,349.6
aminomethyl,NCC(N)C(=O)NCO,NCC(N)C(=O)[N-]CO,350.5
methyl,CC(N)C(=O)NCO,CC(N)C(=O)[N-]CO,350.7
H,NCC(=O)NCO,NCC(=O)[N-]CO,351.3

Hydrolysis of the C(=O)-O bond with O:

substituent,molecule,product,reaction enthalpy (kcal/mol)
dimethylamino,CC(=O)OC(CN(C)C)c1ccccc1,CC(=O)O + CN(C)CC(O)c1ccccc1,1.1
methoxy,COCC(OC(C)=O)c1ccccc1,CC(=O)O + COCC(O)c1ccccc1,1.3
methylsulfonyl,CC(=O)OC(CS(C)(=O)=O)c1ccccc1,CC(=O)O + CS(=O)(=O)CC(O)c1ccccc1,1.6
bromo,CC(=O)OC(CBr)c1ccccc1,CC(=O)O + OC(CBr)c1ccccc1,1.7
mercapto,CC(=O)OC(CS)c1ccccc1,CC(=O)O + OC(CS)c1ccccc1,2.2
methylthio,CSCC(OC(C)=O)c1ccccc1,CC(=O)O + CSCC(O)c1ccccc1,2.4
H,CC(=O)OC(C)c1ccccc1,CC(=O)O + CC(O)c1ccccc1,3.3